Conformers, computed (gas phase, atoms numbered as in the SMILES, hydrogens last, from a machine-learned potential, ±0.1 kcal/mol)

**CCOc1cncc(F)c1**

{"conformer": "1", "shape": "C1-C2-O3-C4 -179°; C2-O3-C4-C5 179°", "delta_e_kcal_per_mol": 0.00}
{"conformer": "2", "shape": "C1-C2-O3-C4 -180°; C2-O3-C4-C5 0°", "delta_e_kcal_per_mol": 0.02}
{"conformer": "3", "shape": "C1-C2-O3-C4 -79°; C2-O3-C4-C5 177°", "delta_e_kcal_per_mol": 1.16}
{"conformer": "4", "shape": "C1-C2-O3-C4 -80°; C2-O3-C4-C5 1°", "delta_e_kcal_per_mol": 1.17}

**CC/C=C\[C@H](C=O)C1CCC1**

{"conformer": "1", "shape": "C1-C2-C3-C4 -112°; C3-C4-C5-C6 -114°; C4-C5-C6-O7 -113°; C4-C5-C8-C9 -67°", "delta_e_kcal_per_mol": 0.00}
{"conformer": "2", "shape": "C1-C2-C3-C4 116°; C3-C4-C5-C6 -92°; C4-C5-C6-O7 120°; C4-C5-C8-C9 -172°", "delta_e_kcal_per_mol": 0.45}
{"conformer": "3", "shape": "C1-C2-C3-C4 -117°; C3-C4-C5-C6 -89°; C4-C5-C6-O7 122°; C4-C5-C8-C9 -173°", "delta_e_kcal_per_mol": 0.46}
{"conformer": "4", "shape": "C1-C2-C3-C4 -109°; C3-C4-C5-C6 -114°; C4-C5-C6-O7 132°; C4-C5-C8-C9 -168°", "delta_e_kcal_per_mol": 0.79}
{"conformer": "5", "shape": "C1-C2-C3-C4 -114°; C3-C4-C5-C6 53°; C4-C5-C6-O7 -128°; C4-C5-C8-C9 -61°", "delta_e_kcal_per_mol": 1.15}

**CC(=O)[C@H]1CC[C@H](CN)[C@@H]1OC[C@H]1SCC[C@@H]2C[C@@H]3N[C@@H]3C[C@@H]21**

{"conformer": "1", "shape": "C1-C2-C4-C5 161°; C6-C7-C8-N9 75°; C7-C8-N9-H35 175°; C7-C10-O11-C12 71°; C10-O11-C12-C13 -173°", "delta_e_kcal_per_mol": 0.00}
{"conformer": "2", "shape": "C1-C2-C4-C5 -175°; C6-C7-C8-N9 -177°; C7-C8-N9-H35 76°; C7-C10-O11-C12 147°; C10-O11-C12-C13 74°", "delta_e_kcal_per_mol": 0.06}
{"conformer": "3", "shape": "C1-C2-C4-C5 148°; C6-C7-C8-N9 176°; C7-C8-N9-H35 52°; C7-C10-O11-C12 127°; C10-O11-C12-C13 -76°; hydrogen bond N9-H···O11 2.24 Å", "delta_e_kcal_per_mol": 0.53}
{"conformer": "4", "shape": "C1-C2-C4-C5 -81°; C6-C7-C8-N9 68°; C7-C8-N9-H35 179°; C7-C10-O11-C12 169°; C10-O11-C12-C13 -74°", "delta_e_kcal_per_mol": 0.71}

**Sc1cccc(/C=C/N2CCC[C@H]3CCS[C@H]32)c1Cl**

{"conformer": "1", "shape": "H20-S1-C2-C3 -1°; C5-C6-C7-C8 -28°; C7-C8-N9-C10 3°", "delta_e_kcal_per_mol": 0.00}
{"conformer": "2", "shape": "H20-S1-C2-C3 178°; C5-C6-C7-C8 -30°; C7-C8-N9-C10 -150°", "delta_e_kcal_per_mol": 0.03}
{"conformer": "3", "shape": "H20-S1-C2-C3 177°; C5-C6-C7-C8 -31°; C7-C8-N9-C10 3°", "delta_e_kcal_per_mol": 0.04}